**Calculated conformers (isolated molecules, atoms numbered as in the SMILES, hydrogens last, from a machine-learned potential, ±0.4 kJ/mol)**

**CCc1cccc(C(=O)O)c1C(F)(F)F**

conformer	shape	energy above the lowest (kJ/mol)
1	C1-C2-C3-C4 79°; C6-C7-C8-O9 -55°; C7-C8-O10-H24 -179°; C7-C11-C12-F13 102°	0.0
2	C1-C2-C3-C4 79°; C6-C7-C8-O9 121°; C7-C8-O10-H24 176°; C7-C11-C12-F13 -139°	1.9
3	C1-C2-C3-C4 108°; C6-C7-C8-O9 51°; C7-C8-O10-H24 -180°; C7-C11-C12-F13 31°	4.0
4	C1-C2-C3-C4 18°; C6-C7-C8-O9 55°; C7-C8-O10-H24 180°; C7-C11-C12-F13 19°	4.1
5	C1-C2-C3-C4 -19°; C6-C7-C8-O9 118°; C7-C8-O10-H24 177°; C7-C11-C12-F13 -138°	6.0

**N#C[C@@](N)(CCc1ccccc1)C(N)=O**

conformer	shape	energy above the lowest (kJ/mol)
1	C2-C3-N4-H16 -59°; C2-C3-C5-C6 43°; C3-C5-C6-C7 55°; C5-C6-C7-C8 60°; C2-C3-C13-N14 1°	0.0
2	C2-C3-N4-H16 -45°; C2-C3-C5-C6 59°; C3-C5-C6-C7 -179°; C5-C6-C7-C8 -87°; C2-C3-C13-N14 153°	3.1
3	C2-C3-N4-H16 165°; C2-C3-C5-C6 -47°; C3-C5-C6-C7 -60°; C5-C6-C7-C8 -70°; C2-C3-C13-N14 97°	3.8
4	C2-C3-N4-H16 43°; C2-C3-C5-C6 170°; C3-C5-C6-C7 63°; C5-C6-C7-C8 68°; C2-C3-C13-N14 102°	4.7
5	C2-C3-N4-H16 75°; C2-C3-C5-C6 176°; C3-C5-C6-C7 179°; C5-C6-C7-C8 -101°; C2-C3-C13-N14 131°	5.0

**Cc1nccc(C(C)(C)C)n1**

conformer	shape	energy above the lowest (kJ/mol)
1	C5-C6-C7-C8 120°	0.0
2	C5-C6-C7-C8 60°	3.9

**C/C(=C/C(C)C)[N+](=O)[O-]**

conformer	shape	energy above the lowest (kJ/mol)
1	C2-C3-C4-C5 -100°; C1-C2-N7-O8 31°	0.0
2	C2-C3-C4-C5 93°; C1-C2-N7-O8 -61°	14.1

**CC[C@@H]1CCCC[C@@H]1C(N)=O**

conformer	shape	energy above the lowest (kJ/mol)
1	C1-C2-C3-C4 -175°; C7-C8-C9-N10 102°; C8-C9-N10-H27 -5°; C2 on C3 equatorial; C9 on C8 axial	0.0
2	C1-C2-C3-C4 -64°; C7-C8-C9-N10 112°; C8-C9-N10-H27 -177°; C2 on C3 equatorial; C9 on C8 axial	0.9
3	C1-C2-C3-C4 -65°; C7-C8-C9-N10 -5°; C8-C9-N10-H27 0°; C2 on C3 axial; C9 on C8 equatorial	3.0
4	C1-C2-C3-C4 -167°; C7-C8-C9-N10 -2°; C8-C9-N10-H27 -3°; C2 on C3 axial; C9 on C8 equatorial	9.0